# Reaction enthalpies from bond strengths, computed (gas phase, 298.15 K, bond dissociation enthalpies in kcal/mol, ±0.6 kcal/mol)

O=C(O)Cc1cc(=O)c2ccccc2o1 + Cl (hydrogen chloride) -> O=c1cc(CCl)oc2ccccc12 + O=CO (formic acid)
Broken: C-C in O=C(O)Cc1cc(=O)c2ccccc2o1 78.8, Cl-H in Cl (hydrogen chloride) 103.0
Formed: C-Cl in O=c1cc(CCl)oc2ccccc12 69.6, C-H in O=CO (formic acid) 98.4
ΔH = 181.8 - 168.0 = 13.8 kcal/mol